Isomers of C11H12OS (computed, isolated molecules, 298.15 K, ±2 kJ/mol):

isomer: relative enthalpy (kJ/mol)
C=CCC(=O)c1cccc(SC)c1: 0
C=C(C)C(=S)COc1ccccc1: 70
S/C=C(\Oc1ccccc1)C1CC1: 103